Reaction enthalpies from bond strengths (calculated, isolated molecules, 298.15 K, bond dissociation enthalpies in kJ/mol, ±1.9 kJ/mol)

N#CC1OC1CF + C → CC1OC1C#N + CF: ΔH 8.6 kJ/mol
  broken: C-C in N#CC1OC1CF 405.7, C-H in C 438.0
  formed: C-C in CC1OC1C#N 412.4, C-H in CF 422.7